Deprotonation enthalpies (computed, gas phase, 298.15 K, from a machine-learned potential, ±0.5 kcal/mol)

**CC(=O)c1cccc(C(=O)O)c1**

{"ion_formed": "CC(=O)c1cccc(C(=O)[O-])c1", "atom": "O", "deprotonation_enthalpy_kcal_per_mol": 334.1}
{"ion_formed": "[CH2-]C(=O)c1cccc(C(=O)O)c1", "atom": "C", "deprotonation_enthalpy_kcal_per_mol": 357.0}

**CC(=O)c1cccc(C(F)(F)F)c1**

{"ion_formed": "[CH2-]C(=O)c1cccc(C(F)(F)F)c1", "atom": "C", "deprotonation_enthalpy_kcal_per_mol": 355.6}

**CC(=O)c1cccc(C)c1**

{"ion_formed": "[CH2-]C(=O)c1cccc(C)c1", "atom": "C", "deprotonation_enthalpy_kcal_per_mol": 363.4}

**CC(=O)c1cccc(C2CC2)c1**

{"ion_formed": "[CH2-]C(=O)c1cccc(C2CC2)c1", "atom": "C", "deprotonation_enthalpy_kcal_per_mol": 363.3}

**CC(=O)c1cccc(C=O)c1**

{"ion_formed": "[CH2-]C(=O)c1cccc(C=O)c1", "atom": "C", "deprotonation_enthalpy_kcal_per_mol": 355.4}

**CC(=O)c1cccc(CC(=O)O)c1**

{"ion_formed": "CC(=O)c1cccc(CC(=O)[O-])c1", "atom": "O", "deprotonation_enthalpy_kcal_per_mol": 335.3}
{"ion_formed": "CC(=O)c1cccc([CH-]C(=O)O)c1", "atom": "C", "deprotonation_enthalpy_kcal_per_mol": 343.8}
{"ion_formed": "[CH2-]C(=O)c1cccc(CC(=O)O)c1", "atom": "C", "deprotonation_enthalpy_kcal_per_mol": 356.4}

**CC(=O)c1cccc(CCl)c1**

{"ion_formed": "[CH2-]C(=O)c1cccc(CCl)c1", "atom": "C", "deprotonation_enthalpy_kcal_per_mol": 359.0}

**CC(=O)c1cccc(Cl)c1**

{"ion_formed": "[CH2-]C(=O)c1cccc(Cl)c1", "atom": "C", "deprotonation_enthalpy_kcal_per_mol": 357.8}